Distorted molecules: calculated positions (bohr) and forces (hartree/bohr, ±0.00018); atoms in the order of the SMILES, hydrogens last

**O=C1[C@@H](S)CC[C@@H]1S**

Energy above the relaxed shape: 0.0094 hartree

atom	x (bohr)	y (bohr)	z (bohr)	Fx (hartree/bohr)	Fy (hartree/bohr)	Fz (hartree/bohr)
O1	-1.105	-1.811	-3.852	0.0007	0.0014	0.0003
C2	-0.533	-0.873	-1.856	0.0019	0.0003	0.0050
C3	-1.277	-1.875	0.737	0.0048	0.0039	-0.0009
S4	0.744	-4.589	1.375	0.0002	0.0001	-0.0001
C5	-0.581	0.250	2.562	0.0046	0.0145	0.0030
C6	1.701	1.722	1.356	-0.0128	-0.1120	-0.0405
C7	1.055	1.504	-1.519	0.0040	0.0121	0.0096
S8	-0.980	4.179	-2.268	-0.0008	-0.0005	-0.0024
H9	-3.248	-2.445	0.792	0.0001	0.0006	0.0007
H10	0.224	-5.814	-0.776	0.0000	0.0000	-0.0001
H11	-0.142	-0.432	4.452	-0.0003	-0.0002	0.0000
H12	-2.171	1.552	2.706	-0.0015	-0.0017	0.0009
H13	3.400	0.489	1.625	-0.0096	0.0160	0.0013
H14	1.975	3.477	2.006	0.0090	0.0650	0.0236
H15	2.689	1.505	-2.760	0.0001	0.0000	-0.0001
H16	-1.726	3.317	-4.526	-0.0005	0.0005	-0.0003

**C=CC[C@@H](C#N)Cc1ccccc1**

Energy above the relaxed shape: 0.0650 hartree

atom	x (bohr)	y (bohr)	z (bohr)	Fx (hartree/bohr)	Fy (hartree/bohr)	Fz (hartree/bohr)
C1	1.920	-2.110	4.919	0.0324	-0.0291	-0.0349
C2	3.075	-2.773	2.701	-0.0451	-0.0234	0.0605
C3	3.367	-1.152	0.560	0.0701	0.0425	-0.0301
C4	2.254	-1.967	-2.034	-0.0182	-0.0041	0.0814
C5	3.197	-4.376	-2.712	0.0292	-0.0688	-0.0338
N6	3.962	-6.361	-3.385	-0.0173	0.0439	0.0180
C7	-0.561	-2.012	-1.625	-0.0380	-0.0083	-0.0934
C8	-1.708	0.520	-1.196	-0.0155	0.0354	0.0045
C9	-2.865	1.119	1.133	0.0174	-0.0958	0.0339
C10	-3.867	3.314	1.756	-0.0159	0.1127	-0.0613
C11	-3.751	5.408	-0.253	-0.0023	-0.0633	0.0570
C12	-2.591	4.832	-2.534	-0.0344	0.0522	0.0386
C13	-1.714	2.503	-2.989	0.0382	-0.0691	-0.0088
H14	1.500	-0.301	5.520	-0.0119	0.0387	0.0009
H15	1.713	-3.499	6.343	-0.0009	-0.0140	0.0108
H16	3.434	-4.794	2.658	0.0068	0.0020	-0.0125
H17	5.537	-0.927	0.233	-0.0321	-0.0022	0.0034
H18	2.733	0.789	1.028	-0.0008	-0.0113	-0.0053
H19	2.695	-0.556	-3.283	0.0139	0.0298	-0.0371
H20	-1.249	-3.379	-0.364	0.0002	-0.0156	0.0265
H21	-1.375	-2.813	-3.587	0.0118	0.0187	0.0379
H22	-2.980	-0.470	2.664	0.0055	0.0277	-0.0313
H23	-4.785	3.857	3.474	-0.0009	-0.0080	0.0086
H24	-4.633	7.169	0.276	0.0044	0.0038	-0.0074
H25	-2.494	6.412	-3.761	0.0052	0.0035	-0.0217
H26	-0.771	2.088	-4.756	-0.0019	0.0021	-0.0045